Bond lengths and angles, calculated (gas phase, atoms numbered as in the SMILES, hydrogens last):

CN(/C=C/C1CC1)Cc1ccco1:

| bond | length (Å) |
| --- | --- |
| C1-N2 | 1.444 |
| N2-C3 | 1.389 |
| C3=C4 | 1.342 |
| C4-C5 | 1.475 |
| C5-C6 | 1.508 |
| C6-C7 | 1.502 |
| N2-C8 | 1.446 |
| C8-C9 | 1.497 |
| C9:C10 | 1.357 |
| C10:C11 | 1.435 |
| C11:C12 | 1.353 |
| C12:O13 | 1.363 |
| C7-C5 | 1.507 |
| O13:C9 | 1.363 |

| angle | value (degrees) |
| --- | --- |
| C1-N2-C3 | 117.1 |
| C1-N2-C8 | 116.1 |
| C3-N2-C8 | 116.1 |
| N2-C3-C4 | 127.0 |
| C3-C4-C5 | 122.4 |
| C4-C5-C6 | 119.8 |
| C4-C5-C7 | 119.6 |
| C6-C5-C7 | 59.8 |
| C5-C6-C7 | 60.1 |
| C6-C7-C5 | 60.1 |
| N2-C8-C9 | 113.9 |
| C8-C9-C10 | 133.4 |
| C8-C9-O13 | 116.2 |
| C10-C9-O13 | 110.3 |

CN(/C=C\C1CC1)Cc1ccco1:

| bond | length (Å) |
| --- | --- |
| C1-N2 | 1.454 |
| N2-C3 | 1.408 |
| C3=C4 | 1.340 |
| C4-C5 | 1.474 |
| C5-C6 | 1.515 |
| C6-C7 | 1.500 |
| N2-C8 | 1.467 |
| C8-C9 | 1.491 |
| C9:C10 | 1.358 |
| C10:C11 | 1.432 |
| C11:C12 | 1.355 |
| C12:O13 | 1.360 |
| C7-C5 | 1.503 |
| O13:C9 | 1.367 |

| angle | value (degrees) |
| --- | --- |
| C1-N2-C3 | 112.9 |
| C1-N2-C8 | 113.0 |
| C3-N2-C8 | 115.0 |
| N2-C3-C4 | 125.1 |
| C3-C4-C5 | 125.1 |
| C4-C5-C6 | 119.9 |
| C4-C5-C7 | 119.3 |
| C6-C5-C7 | 59.6 |
| C5-C6-C7 | 59.8 |
| C6-C7-C5 | 60.6 |
| N2-C8-C9 | 114.8 |
| C8-C9-C10 | 132.9 |
| C8-C9-O13 | 117.2 |
| C10-C9-O13 | 109.8 |

C[C@H]1S[C@H](C(=O)Nc2cccc(C=O)c2F)C[C@@H]1O:

| bond | length (Å) |
| --- | --- |
| C1-C2 | 1.521 |
| C2-S3 | 1.829 |
| S3-C4 | 1.834 |
| C4-C5 | 1.516 |
| C5=O6 | 1.221 |
| C5-N7 | 1.362 |
| N7-C8 | 1.401 |
| C8:C9 | 1.393 |
| C9:C10 | 1.395 |
| C10:C11 | 1.383 |
| C11:C12 | 1.398 |
| C12-C13 | 1.481 |
| C13=O14 | 1.210 |
| C12:C15 | 1.383 |
| C15-F16 | 1.351 |
| C4-C17 | 1.531 |
| C17-C18 | 1.526 |
| C18-O19 | 1.405 |
| C18-C2 | 1.533 |
| C15:C8 | 1.394 |

| angle | value (degrees) |
| --- | --- |
| C1-C2-S3 | 111.6 |
| C1-C2-C18 | 113.3 |
| S3-C2-C18 | 105.7 |
| C2-S3-C4 | 94.9 |
| S3-C4-C5 | 107.8 |
| S3-C4-C17 | 106.5 |
| C5-C4-C17 | 113.4 |
| C4-C5-O6 | 122.9 |
| C4-C5-N7 | 113.6 |
| O6-C5-N7 | 123.5 |
| C5-N7-C8 | 127.8 |
| N7-C8-C9 | 125.6 |
| N7-C8-C15 | 116.6 |
| C9-C8-C15 | 117.8 |

C[C@H]1S[C@@H](C(=O)Nc2cccc(C=O)c2F)C[C@H]1O:

| bond | length (Å) |
| --- | --- |
| C1-C2 | 1.517 |
| C2-S3 | 1.839 |
| S3-C4 | 1.818 |
| C4-C5 | 1.533 |
| C5=O6 | 1.219 |
| C5-N7 | 1.357 |
| N7-C8 | 1.397 |
| C8:C9 | 1.394 |
| C9:C10 | 1.395 |
| C10:C11 | 1.383 |
| C11:C12 | 1.398 |
| C12-C13 | 1.480 |
| C13=O14 | 1.211 |
| C12:C15 | 1.384 |
| C15-F16 | 1.349 |
| C4-C17 | 1.529 |
| C17-C18 | 1.519 |
| C18-O19 | 1.420 |
| C18-C2 | 1.525 |
| C15:C8 | 1.395 |

| angle | value (degrees) |
| --- | --- |
| C1-C2-S3 | 111.9 |
| C1-C2-C18 | 114.9 |
| S3-C2-C18 | 105.7 |
| C2-S3-C4 | 94.3 |
| S3-C4-C5 | 116.4 |
| S3-C4-C17 | 104.8 |
| C5-C4-C17 | 110.3 |
| C4-C5-O6 | 119.2 |
| C4-C5-N7 | 115.9 |
| O6-C5-N7 | 124.8 |
| C5-N7-C8 | 126.8 |
| N7-C8-C9 | 125.4 |
| N7-C8-C15 | 117.0 |
| C9-C8-C15 | 117.6 |

C[C@H]1S[C@@H](C(=O)Nc2cccc(C=O)c2F)C[C@@H]1O:

| bond | length (Å) |
| --- | --- |
| C1-C2 | 1.520 |
| C2-S3 | 1.829 |
| S3-C4 | 1.831 |
| C4-C5 | 1.524 |
| C5=O6 | 1.216 |
| C5-N7 | 1.362 |
| N7-C8 | 1.397 |
| C8:C9 | 1.394 |
| C9:C10 | 1.395 |
| C10:C11 | 1.383 |
| C11:C12 | 1.398 |
| C12-C13 | 1.481 |
| C13=O14 | 1.210 |
| C12:C15 | 1.383 |
| C15-F16 | 1.350 |
| C4-C17 | 1.544 |
| C17-C18 | 1.522 |
| C18-O19 | 1.414 |
| C18-C2 | 1.528 |
| C15:C8 | 1.395 |

| angle | value (degrees) |
| --- | --- |
| C1-C2-S3 | 113.1 |
| C1-C2-C18 | 114.0 |
| S3-C2-C18 | 102.9 |
| C2-S3-C4 | 94.4 |
| S3-C4-C5 | 116.5 |
| S3-C4-C17 | 106.7 |
| C5-C4-C17 | 109.3 |
| C4-C5-O6 | 119.5 |
| C4-C5-N7 | 115.5 |
| O6-C5-N7 | 124.9 |
| C5-N7-C8 | 127.5 |
| N7-C8-C9 | 125.5 |
| N7-C8-C15 | 116.8 |
| C9-C8-C15 | 117.7 |

CCn1ccc([C@H](Nc2nnsn2)[C@H](C)c2ccc[nH]2)n1:

| bond | length (Å) |
| --- | --- |
| C1-C2 | 1.518 |
| C2-N3 | 1.449 |
| N3:C4 | 1.350 |
| C4:C5 | 1.378 |
| C5:C6 | 1.407 |
| C6-C7 | 1.496 |
| C7-N8 | 1.450 |
| N8-C9 | 1.347 |
| C9:N10 | 1.385 |
| N10:N11 | 1.297 |
| N11:S12 | 1.643 |
| S12:N13 | 1.616 |
| C7-C14 | 1.557 |
| C14-C15 | 1.520 |
| C14-C16 | 1.492 |
| C16:C17 | 1.376 |
| C17:C18 | 1.424 |
| C18:C19 | 1.373 |
| C19:N20 | 1.369 |
| C6:N21 | 1.332 |
| N21:N3 | 1.343 |
| N13:C9 | 1.327 |
| N20:C16 | 1.372 |

| angle | value (degrees) |
| --- | --- |
| C1-C2-N3 | 111.9 |
| C2-N3-C4 | 128.3 |
| C2-N3-N21 | 119.7 |
| C4-N3-N21 | 112.0 |
| N3-C4-C5 | 107.2 |
| C4-C5-C6 | 104.2 |
| C5-C6-C7 | 128.4 |
| C5-C6-N21 | 111.3 |
| C7-C6-N21 | 120.3 |
| C6-C7-N8 | 109.0 |
| C6-C7-C14 | 112.7 |
| N8-C7-C14 | 110.6 |
| C7-N8-C9 | 120.4 |
| N8-C9-N10 | 119.6 |